Computed conformers (isolated molecules, atoms numbered as in the SMILES, hydrogens last, from a machine-learned potential, ±0.4 kJ/mol):

C#CN1CCC[C@@H]2N[C@@]3(O[C@@](C)(C#C)CC)CC[C@H]3[C@@H]2CC1:

conformer	shape	ΔE (kJ/mol)
1	N8-C9-O10-C11 51°; C9-O10-C11-C12 161°; O10-C11-C15-C16 179°	0.00
2	N8-C9-O10-C11 87°; C9-O10-C11-C12 -39°; O10-C11-C15-C16 -56°	0.56
3	N8-C9-O10-C11 81°; C9-O10-C11-C12 -38°; O10-C11-C15-C16 65°	1.08
4	N8-C9-O10-C11 -63°; C9-O10-C11-C12 -175°; O10-C11-C15-C16 55°	1.23
5	N8-C9-O10-C11 168°; C9-O10-C11-C12 -91°; O10-C11-C15-C16 -62°	2.39

C#CN1CCC[C@@H]2N[C@@]3(O[C@](C)(C#C)CC)CC[C@H]3[C@H]2CC1:

conformer	shape	ΔE (kJ/mol)
1	N8-C9-O10-C11 -49°; C9-O10-C11-C12 84°; O10-C11-C15-C16 -177°	0.00
2	N8-C9-O10-C11 79°; C9-O10-C11-C12 101°; O10-C11-C15-C16 -176°	5.48
3	N8-C9-O10-C11 62°; C9-O10-C11-C12 44°; O10-C11-C15-C16 176°	5.75
4	N8-C9-O10-C11 159°; C9-O10-C11-C12 161°; O10-C11-C15-C16 -179°	9.61
5	N8-C9-O10-C11 50°; C9-O10-C11-C12 39°; O10-C11-C15-C16 -64°	14.87

C#CN1CCC[C@@H]2N[C@]3(O[C@@](C)(C#C)CC)CC[C@H]3[C@H]2CC1:

conformer	shape	ΔE (kJ/mol)
1	N8-C9-O10-C11 -76°; C9-O10-C11-C12 -121°; O10-C11-C15-C16 175°	0.00
2	N8-C9-O10-C11 -89°; C9-O10-C11-C12 -110°; O10-C11-C15-C16 -72°	2.41
3	N8-C9-O10-C11 -60°; C9-O10-C11-C12 -42°; O10-C11-C15-C16 -177°	2.49
4	N8-C9-O10-C11 -77°; C9-O10-C11-C12 -120°; O10-C11-C15-C16 175°	14.03